**Computed reaction thermochemistry (gas phase, 298.15 K, ±3 kJ/mol)**

| reaction | type | reaction enthalpy (kJ/mol) | Gibbs energy of reaction (kJ/mol) |
| --- | --- | --- | --- |
| COC#Cc1nnns1 + C ⇌ C#COC + Cc1nnns1 | exchange of groups with methane | 16.8 | 9.1 |
| COC#Cc1nnns1 + ClCl ⇌ ClCOC#Cc1nnns1 + Cl | chlorination of a saturated carbon | -113.0 | -108.4 |
| COC#Cc1nnns1 + [H][H] ⇌ COC=Cc1nnns1 | hydrogenation of the C#C bond to C=C | -232.2 | -191.7 |
| CC(CF)N(C)C + C ⇌ CCF + CCN(C)C | exchange of groups with methane | 8.9 | 0.4 |
| CC(CF)N(C)C + ClCl ⇌ CC(C(F)Cl)N(C)C + Cl | chlorination of a saturated carbon | -131.7 | -127.7 |
| CC(CF)N(C)C + ClCl ⇌ CC(CF)N(C)CCl + Cl | chlorination of a saturated carbon | -144.3 | -142.1 |
| NCNS(=O)(=O)c1cccc(C2CC2)c1 + [H][H] ⇌ CCCc1cccc(S(=O)(=O)NCN)c1 | opening of the three-membered ring with hydrogen | -150.3 | -118.8 |
| NCNS(=O)(=O)c1cccc(C2CC2)c1 + ClCl ⇌ NC(Cl)NS(=O)(=O)c1cccc(C2CC2)c1 + Cl | chlorination of a saturated carbon | -137.3 | -132.0 |
| NCNS(=O)(=O)c1cccc(C2CC2)c1 + O[N+](=O)[O-] ⇌ NCNS(=O)(=O)c1cc(C2CC2)cc([N+](=O)[O-])c1 + O | nitration of the aromatic ring with nitric acid | -117.4 | -111.8 |
| NCNS(=O)(=O)c1cccc(C2CC2)c1 + ClCl ⇌ NCNS(=O)(=O)c1cccc(C2(Cl)CC2)c1 + Cl | chlorination of a saturated carbon | -117.3 | -113.9 |
| NCNS(=O)(=O)c1cccc(C2CC2)c1 + ClCl ⇌ NCNS(=O)(=O)c1cc(C2CC2)ccc1Cl + Cl | chlorination of the aromatic ring | -112.1 | -109.0 |
| NCNS(=O)(=O)c1cccc(C2CC2)c1 + ClCl ⇌ NCNS(=O)(=O)c1cccc(C2CC2)c1Cl + Cl | chlorination of the aromatic ring | -110.7 | -107.3 |
| NCNS(=O)(=O)c1cccc(C2CC2)c1 + O[N+](=O)[O-] ⇌ NCNS(=O)(=O)c1ccc([N+](=O)[O-])c(C2CC2)c1 + O | nitration of the aromatic ring with nitric acid | -108.8 | -102.6 |
| NCNS(=O)(=O)c1cccc(C2CC2)c1 + [H][H] ⇌ CC(C)c1cccc(S(=O)(=O)NCN)c1 | opening of the three-membered ring with hydrogen | -154.7 | -121.9 |
| O=[N+]([O-])c1ccc(C2=CC2)cc1 + O[N+](=O)[O-] ⇌ O=[N+]([O-])c1ccc(C2=CC2)c([N+](=O)[O-])c1 + O | nitration of the aromatic ring with nitric acid | -100.7 | -93.4 |
| O=[N+]([O-])c1ccc(C2=CC2)cc1 + Cl ⇌ O=[N+]([O-])c1ccc(C2(Cl)CC2)cc1 | addition of hydrogen chloride to the C=C bond | -140.7 | -92.6 |
| O=[N+]([O-])c1ccc(C2=CC2)cc1 + Br ⇌ O=[N+]([O-])c1ccc(C2CC2Br)cc1 | addition of hydrogen bromide to the C=C bond | -145.3 | -98.1 |
| O=[N+]([O-])c1ccc(C2=CC2)cc1 + O ⇌ O=[N+]([O-])c1ccc(C2(O)CC2)cc1 | addition of water to the C=C bond | -131.3 | -79.6 |
| O=[N+]([O-])c1ccc(C2=CC2)cc1 + Br ⇌ O=[N+]([O-])c1ccc(C2(Br)CC2)cc1 | addition of hydrogen bromide to the C=C bond | -149.2 | -100.5 |
| O=[N+]([O-])c1ccc(C2=CC2)cc1 + ClCl ⇌ O=[N+]([O-])c1ccc(C2=CC2)cc1Cl + Cl | chlorination of the aromatic ring | -91.8 | -90.0 |
| O=[N+]([O-])c1ccc(C2=CC2)cc1 + O[N+](=O)[O-] ⇌ O=[N+]([O-])c1ccc(C2=CC2)cc1[N+](=O)[O-] + O | nitration of the aromatic ring with nitric acid | -78.3 | -72.2 |
| O=[N+]([O-])c1ccc(C2=CC2)cc1 + ClCl ⇌ O=[N+]([O-])c1ccc(C2=CC2Cl)cc1 + Cl | chlorination of a saturated carbon | -138.0 | -135.3 |